**Calculated geometry (gas phase, Å, at the energy minimum)**

39
C13H20N4O2
N 2.6954 1.5801 0.5982
C 1.7896 1.8211 2.9819
H 4.5037 2.4889 0.0965
H -0.6735 -1.9886 2.5013
H 0.1151 1.5700 1.0839
H 2.5032 1.7561 3.7983
H -5.0961 -3.6718 -4.2002
C -1.0570 0.5364 -0.8163
C -1.9098 0.3366 -1.8643
H -0.5470 1.4789 -0.6972
H 0.5374 0.2113 3.7804
C -3.4327 -1.1556 -3.1411
H -4.2895 -2.4580 -5.2337
O -3.7056 -0.2895 -3.9408
C 0.1995 -1.7160 1.9075
H 3.9972 2.7208 1.7724
H 1.0495 -1.5614 2.5660
H -0.4253 1.6690 3.4702
N -2.2743 -1.9181 -1.1543
O -3.9143 -2.3952 -3.1926
H 4.6746 1.1598 1.2608
H 3.2074 1.1481 -1.3780
C 2.7468 0.6553 -0.5237
C 4.0390 2.0051 0.9538
H 1.7418 0.3467 -0.8048
H 2.5535 0.0211 2.0233
C -2.5090 -0.9229 -1.9979
H 0.4130 -2.5404 1.2334
H 1.6484 2.8625 2.6953
H -2.1211 1.1060 -2.5918
N -1.4611 -1.7382 -0.1244
C 2.0506 0.9601 1.7308
N -0.0229 -0.4965 1.1475
C 0.4370 1.0912 3.1486
H 3.3296 -0.2486 -0.2874
C -0.8542 -0.5498 0.0698
H -5.6655 -1.9788 -4.2280
C -4.8001 -2.6334 -4.2904
C 0.5268 0.7376 1.6468
SMILES: COC(=O)c1ccc(N(C)[C@H]2CC[C@@H]2N(C)C)nn1

34
C15H14N2O3
N 0.5974 0.0964 0.3915
H -1.4367 -3.2449 -2.1773
H 2.6076 -1.4192 -0.0421
C -2.9001 -3.1104 -3.7455
H -2.9904 0.6675 -2.9128
O 2.4030 -0.3294 1.7166
C 1.4110 0.4918 1.3532
H 4.4299 2.7024 4.3037
H -1.3751 2.7988 0.1631
C -3.7403 -2.2647 -4.4593
H -4.3667 -2.6629 -5.2449
C -2.1269 -1.2307 -2.4357
C -0.3850 0.9132 -0.0103
C -0.5782 2.1748 0.5346
C 2.4809 -1.5741 1.0270
H 1.5832 -2.1653 1.1947
C 1.2913 1.7456 1.9975
C 2.1478 2.2775 3.0904
C -1.2645 -0.7237 -1.3696
C 0.2731 2.5781 1.5512
H 3.3479 -2.0723 1.4467
O 2.9821 1.3810 3.6207
H 4.4036 1.0593 5.0053
C -3.7760 -0.9018 -4.1632
H -4.4301 -0.2470 -4.7212
C 3.8014 1.8973 4.6748
C -2.9758 -0.3847 -3.1573
H -0.6204 -1.4474 -0.8669
H 3.1838 2.2741 5.4856
H 0.1721 3.5462 2.0201
O 2.0767 3.4221 3.4741
C -2.0951 -2.5929 -2.7369
N -1.2604 0.5118 -1.0351
H -2.8713 -4.1664 -3.9726
SMILES: COC(=O)c1ccc(/N=C/c2ccccc2)nc1OC

34
C15H14N2O3
O -0.9216 1.6520 -3.4369
H 0.0340 2.1035 2.7184
H -3.4191 -0.6985 -1.1865
C 0.0114 1.0622 3.0064
H 1.2522 0.4495 1.3775
C 0.3787 1.5050 -3.1707
C -0.7126 -0.6692 4.5152
C 1.4013 -2.2885 1.8861
H 3.4696 -0.8808 -0.7288
H -2.2375 -2.0299 -1.0323
H -0.7315 2.3937 -5.3673
C 2.0328 0.2546 -1.8777
C -2.4211 -0.9721 -0.8617
O 1.2401 2.1572 -3.7156
H -1.2418 1.4006 4.7179
H 2.7549 0.8422 -2.4265
H 0.0007 -2.6432 4.0684
C -0.0092 -1.6038 3.7657
H -1.2550 -0.9812 5.3962
C -0.7036 0.6672 4.1345
C 1.4301 -1.3739 -0.2673
H -2.2847 2.6539 -4.5229
C 0.6840 0.4720 -2.1492
H 1.6484 -3.1555 2.4965
C -0.2377 -0.3188 -1.4296
H -2.2874 -0.7576 0.1964
N 1.7783 -2.3517 0.6701
O -1.5462 -0.1695 -1.6550
N 0.1300 -1.2072 -0.5174
C 0.6831 -1.2233 2.6141
C -1.2055 2.6490 -4.4232
H -0.8432 3.6201 -4.0960
C 2.4313 -0.6841 -0.9444
C 0.6970 0.1260 2.2456
SMILES: COC(=O)c1ccc(/N=C\c2ccccc2)nc1OC

24
C9H8N4O2S
N 0.0027 -3.1477 -1.5480
C 1.4269 -0.1892 1.5136
N 2.8071 0.0987 -0.5384
C -3.3895 3.1971 0.5863
C 1.8307 -1.9072 -1.6190
H 0.2537 -1.6065 -0.2211
N 1.9819 -2.8093 -2.5808
H -3.3450 3.8572 1.4483
O -2.3905 1.6233 2.4428
H -4.1767 2.4638 0.7370
C 0.1959 0.2812 2.0334
S 0.4324 1.3695 -0.2827
N 0.6488 -2.1066 -1.0003
H 0.6200 -4.3650 -3.1418
H -0.2113 0.0208 2.9982
C 1.6761 0.3071 0.2573
C 2.8430 -0.8861 -1.3498
H -3.5569 3.7616 -0.3232
C 0.8434 -3.5346 -2.4966
H 2.1053 -0.8528 2.0266
H 3.7363 -1.0108 -1.9517
C -0.4557 1.1258 1.1756
C -1.7488 1.7698 1.4329
O -2.1299 2.5399 0.4014
SMILES: COC(=O)c1ccc(/N=C\c2ncn[nH]2)s1